## Computed electron affinities of radicals (isolated molecules, 298.15 K, ±3 kJ/mol)

radical	anion	electron affinity (kJ/mol)
CC(C)C1CC[N]1	CC(C)C1CC[N-]1	69
CN(C)[N]C(=O)NC1CCC1	CN(C)[N-]C(=O)NC1CCC1	155
CS(=O)(=O)C1C[CH]C(=O)C(C(F)(F)F)C1	CS(=O)(=O)C1C[CH-]C(=O)C(C(F)(F)F)C1	241
CS(=O)(=O)[C]1CCC(=O)C(C(F)(F)F)C1	CS(=O)(=O)[C-]1CCC(=O)C(C(F)(F)F)C1	242
CN(C)NC(=O)[N]C1CCC1	CN(C)NC(=O)[N-]C1CCC1	246
[CH2]S(=O)(=O)C1CCC(=O)C(C(F)(F)F)C1	[CH2-]S(=O)(=O)C1CCC(=O)C(C(F)(F)F)C1	275
CS(=O)(=O)C1CCC(=O)[C](C(F)(F)F)C1	CS(=O)(=O)C1CCC(=O)[C-](C(F)(F)F)C1	281